## Calculated torsional profiles (gas phase, the rest relaxed at each angle, atoms numbered as in the SMILES, hydrogens last, from a machine-learned potential, ±0.004 eV)

### C=C/C=C/CC#N

C3-C4-C5-C6 angle (degrees)  energy (eV)
0                            0.000
60                           0.110
120                          0.033
180                          0.101
240                          0.033
300                          0.110

### CC[C@@H](Cl)CCl

C2-C3-C5-Cl6 angle (degrees)  energy (eV)
0                             0.320
60                            0.000
120                           0.208
180                           0.097
240                           0.367
300                           0.180

### OCC#Cc1ccc(C(F)(F)F)cc1

C7-C8-C9-F10 angle (degrees)  energy (eV)
0                             0.001
60                            0.001
120                           0.001
180                           0.001
240                           0.001
300                           0.001

### C=C(C)C=C=CCC

C1-C2-C4-C5 angle (degrees)  energy (eV)
0                            0.130
60                           0.185
120                          0.218
180                          0.000
240                          0.218
300                          0.185